Computed positions (Å) and forces (eV/Å, ±0.009), distorted molecules. Atoms in the order of the SMILES, hydrogens last

N#Cc1ccc(CC(=O)/C=C(\O)[SiH3])cc1

Energy above the relaxed shape: 0.341 eV

atom x y z Fx Fy Fz
N1 3.503 -1.230 -4.474 0.475 0.025 -0.656
C2 2.874 -1.269 -3.511 -0.920 0.023 1.210
C3 2.041 -1.319 -2.315 -0.275 -0.648 -1.547
C4 0.668 -1.646 -2.450 1.548 0.614 0.674
C5 -0.083 -1.710 -1.300 -0.820 -0.173 -0.066
C6 0.446 -1.503 -0.018 0.908 0.219 -0.145
C7 -0.430 -1.577 1.216 -0.346 2.395 -1.826
C8 -1.461 -0.398 1.136 2.542 -0.739 0.582
O9 -2.605 -0.654 0.838 -1.647 0.005 -0.400
C10 -0.959 0.944 1.410 -1.369 -1.004 -0.335
C11 -1.843 1.971 1.352 1.350 1.662 0.234
O12 -3.108 1.878 1.012 -0.841 -1.407 -0.164
Si13 -1.259 3.764 1.689 0.253 -0.204 -0.204
C14 1.815 -1.183 0.084 -0.687 -0.676 -1.007
C15 2.612 -1.145 -1.086 -0.192 0.683 1.815
H16 0.293 -1.792 -3.437 -0.481 -0.140 -0.313
H17 -1.137 -1.916 -1.415 -0.133 -0.088 0.187
H18 -0.979 -2.464 1.233 -0.779 -1.425 0.216
H19 0.177 -1.430 2.059 0.724 -0.069 1.307
H20 0.062 1.082 1.656 0.605 0.217 0.197
H21 -3.280 0.889 0.873 0.057 0.863 0.016
H22 -1.418 4.563 0.434 0.053 -0.211 0.363
H23 -2.094 4.339 2.763 0.082 -0.002 -0.052
H24 0.193 3.706 2.098 -0.604 0.021 -0.159
H25 2.234 -1.059 1.064 0.316 0.160 0.144
H26 3.652 -0.881 -0.996 0.183 -0.101 -0.069

CC(=O)/N=C/OC(F)(F)F

Energy above the relaxed shape: 1.525 eV

atom x y z Fx Fy Fz
C1 -1.203 2.037 0.790 0.972 0.853 -1.554
C2 -1.316 0.857 -0.098 -3.922 -0.539 -1.878
O3 -2.344 0.628 -0.841 3.539 0.798 2.431
N4 -0.203 0.039 0.009 -0.184 -0.758 -1.398
C5 -0.222 -0.978 -0.803 -5.781 5.922 2.316
O6 0.706 -1.730 -0.851 8.341 -8.030 -1.158
C7 1.957 -1.680 -0.147 -2.342 -1.014 2.453
F8 1.692 -1.677 1.187 0.328 -0.661 -1.283
F9 2.483 -0.556 -0.409 1.962 0.715 -1.015
F10 2.711 -2.797 -0.401 -1.680 2.606 -0.255
H11 -0.992 1.791 1.772 0.474 -1.058 1.964
H12 -2.065 2.636 0.816 -1.067 0.769 -0.426
H13 -0.309 2.622 0.492 -0.587 -0.183 -0.101
H14 -1.066 -1.326 -1.400 -0.054 0.579 -0.095

O=C1N[C@@H]([C@H]2CO2)[C@@H]1[SiH3]

Energy above the relaxed shape: 1.121 eV

atom x y z Fx Fy Fz
O1 2.625 -1.770 0.665 -3.997 1.844 0.317
C2 1.504 -1.193 0.582 3.472 -1.789 -1.285
N3 0.237 -1.376 1.075 0.944 -1.821 0.314
C4 -0.357 -0.402 0.235 -1.464 3.856 2.537
C5 -0.915 0.752 1.157 -3.613 -1.674 -2.947
C6 -2.099 1.549 0.669 2.690 -1.105 4.094
O7 -2.293 0.446 1.627 0.830 1.174 -1.215
C8 0.982 -0.026 -0.340 1.350 -0.917 1.887
Si9 1.204 -0.237 -2.099 1.009 1.517 -2.667
H10 -0.172 -2.188 1.518 0.126 0.174 0.027
H11 -1.169 -0.646 -0.411 -0.375 -0.754 -0.608
H12 -0.354 1.112 1.942 1.551 0.741 1.317
H13 -2.465 1.464 -0.258 -1.284 -0.987 -3.326
H14 -2.195 2.533 1.043 -0.259 0.726 0.758
H15 1.450 0.853 0.077 -0.256 0.701 -0.133
H16 0.452 0.906 -2.849 0.490 -0.914 0.636
H17 2.654 -0.165 -2.565 -0.754 0.014 0.439
H18 0.685 -1.496 -2.536 -0.460 -0.788 -0.147